**Isomers, calculated (isolated molecules, 298.15 K, machine-learned potential, ±0.18 kcal/mol)**

C7H12N2:

| isomer | enthalpy above the lowest of these (kcal/mol) |
| --- | --- |
| C=C/C=C/C=N/N(C)C | 0.0 |
| C=C/C=C\C=N\N(C)C | 1.6 |
| C=C/C=C/C=N\N(C)C | 4.4 |
| C=C/C=C\C=N/N(C)C | 6.1 |

C4H5ClFNO:

| isomer | enthalpy above the lowest of these (kcal/mol) |
| --- | --- |
| O=C(CCF)/N=C\Cl | 0.0 |
| O=C(CCF)/N=C/Cl | 0.9 |